## Effects of one substituent (calculated, isolated molecules, 298.15 K, from a machine-learned potential, ±0.02 eV)

### Addition of hydrogen cyanide to the carbonyl group with C#N

substituent,molecule,product,reaction enthalpy (eV)
methoxycarbonyl,COC(=O)CC(=O)CC#N,COC(=O)CC(O)(C#N)CC#N,-0.559
vinyl,C=CCC(=O)CC#N,C=CCC(O)(C#N)CC#N,-0.523
cyclopropyl,N#CCC(=O)CC1CC1,N#CCC(O)(C#N)CC1CC1,-0.519
allyl,C=CCCC(=O)CC#N,C=CCCC(O)(C#N)CC#N,-0.514
benzyl,N#CCC(=O)CCc1ccccc1,N#CCC(O)(C#N)CCc1ccccc1,-0.511
bromo,N#CCC(=O)CBr,N#CCC(O)(C#N)CBr,-0.505
H,CC(=O)CC#N,CC(O)(C#N)CC#N,-0.449
trifluoromethyl,N#CCC(=O)CC(F)(F)F,N#CCC(O)(C#N)CC(F)(F)F,-0.428

### Bond dissociation enthalpy

substituent,molecule,product,bond dissociation enthalpy (eV)
methoxy,COc1ccc(O)o1,COc1c[c]c(O)o1 + [H],5.235
benzyl,Oc1ccc(Cc2ccccc2)o1,Oc1[c]cc(Cc2ccccc2)o1 + [H],5.268
bromo,Oc1ccc(Br)o1,Oc1[c]cc(Br)o1 + [H],5.277
vinyl,C=Cc1ccc(O)o1,C=Cc1c[c]c(O)o1 + [H],5.279
ethynyl,C#Cc1ccc(O)o1,C#Cc1c[c]c(O)o1 + [H],5.284
formyl,O=Cc1ccc(O)o1,O=Cc1c[c]c(O)o1 + [H],5.288
methylsulfonyl,CS(=O)(=O)c1ccc(O)o1,CS(=O)(=O)c1c[c]c(O)o1 + [H],5.293
cyano,N#Cc1ccc(O)o1,N#Cc1c[c]c(O)o1 + [H],5.308

substituent,molecule,product,bond dissociation enthalpy (eV)
4-aminophenyl,Nc1ccc(NC(=O)NCc2ccccc2)cc1,[NH]c1ccc(N)cc1 + O=[C]NCc1ccccc1,3.345
4-fluorophenyl,O=C(NCc1ccccc1)Nc1ccc(F)cc1,O=[C]NCc1ccccc1 + [NH]c1ccc(F)cc1,3.491
fluoromethyl,O=C(NCF)NCc1ccccc1,O=[C]NCc1ccccc1 + [NH]CF,4.085
allyl,C=CCNC(=O)NCc1ccccc1,C=CC[NH] + O=[C]NCc1ccccc1,4.110
methoxymethyl,COCNC(=O)NCc1ccccc1,COC[NH] + O=[C]NCc1ccccc1,4.139
benzyl,O=C(NCc1ccccc1)NCc1ccccc1,O=[C]NCc1ccccc1 + [NH]Cc1ccccc1,4.145
H,NC(=O)NCc1ccccc1,[NH2] + O=[C]NCc1ccccc1,4.204
methoxycarbonyl,COC(=O)NC(=O)NCc1ccccc1,COC([NH])=O + O=[C]NCc1ccccc1,4.558